Isomers of C8H12O4, calculated (isolated molecules, 298.15 K, ±0.02 eV):

isomer: ΔH relative to the lowest isomer listed (eV)
- O=C1OC[C@H]([C@H]2CO2)[C@@H]1CCO: 2.067
- CC(=O)[C@H]1COC(=O)[C@@H]1CCO: 0.813
- CC[C@H]1COC(=O)[C@@H]1C(=O)OC: 0.519
- CC(=O)C[C@H]1COC(=O)[C@@H]1CO: 0.759
- O=C1OC[C@H](CCO)[C@H]1[C@H]1CO1: 2.092
- CC(C)[C@H]1C(=O)OC[C@@H]1C(=O)O: 0.000